## Calculated reaction enthalpies from bond strengths (gas phase, 298.15 K, bond dissociation enthalpies in kcal/mol, ±0.5 kcal/mol)

N#CC1CC(N)OC1=O + [H][H] -> C#N + NC1CCC(=O)O1
Broken: C-C in N#CC1CC(N)OC1=O 110.4, H-H in [H][H] 104.1
Formed: C-H in C#N 126.3, C-H in NC1CCC(=O)O1 95.4
ΔH = 214.5 - 221.7 = -7.2 kcal/mol

NC1CC(C=O)C(=O)O1 + BrBr -> NBr + O=CC1CC(Br)OC1=O
Broken: N-C in NC1CC(C=O)C(=O)O1 92.6, Br-Br in BrBr 46.0
Formed: N-Br in NBr 52.1, C-Br in O=CC1CC(Br)OC1=O 68.6
ΔH = 138.6 - 120.7 = 17.9 kcal/mol